**Bond dissociation enthalpies, computed (gas phase, 298.15 K, from a machine-learned potential, ±0.02 eV)**

CC(C)(C)O

bond,radicals formed,bond dissociation enthalpy (eV)
C-C,[CH3] + C[C](C)O,3.737
C-O,C[C](C)C + [OH],4.167
C-H,[CH2]C(C)(C)O + [H],4.444
O-H,CC(C)(C)[O] + [H],4.619

CC(C)(C)S

bond,radicals formed,bond dissociation enthalpy (eV)
C-C,[CH3] + C[C](C)S,3.624
C-S,C[C](C)C + [SH],3.166
C-H,[CH2]C(C)(C)S + [H],4.366
S-H,CC(C)(C)[S] + [H],3.814

CC(C)(C=O)CBr

bond,radicals formed,bond dissociation enthalpy (eV)
C-C,[CH3] + C[C](C=O)CBr,3.325
C-C,C[C](C)CBr + [CH]=O,3.286
C-C,C[C](C)C=O + [CH2]Br,3.284
C-Br,[CH2]C(C)(C)C=O + [Br],3.057
C-H,[CH2]C(C)(C=O)CBr + [H],4.420
C-H,CC(C)([C]=O)CBr + [H],3.876
C-H,CC(C)([CH]Br)C=O + [H],4.297

CC(C)(C=O)CC#N

bond,radicals formed,bond dissociation enthalpy (eV)
C-C,[CH3] + C[C](C=O)CC#N,3.441
C-C,C[C](C)CC#N + [CH]=O,3.550
C-C,C[C](C)C=O + [CH2]C#N,3.045
C-C,[CH2]C(C)(C)C=O + [C]#N,5.264
C-H,[CH2]C(C)(C=O)CC#N + [H],4.435
C-H,CC(C)([C]=O)CC#N + [H],3.906
C-H,CC(C)([CH]C#N)C=O + [H],4.087

CC(C)(C=O)CC(=O)O

bond,radicals formed,bond dissociation enthalpy (eV)
C-C,[CH3] + C[C](C=O)CC(=O)O,3.355
C-C,C[C](C)CC(=O)O + [CH]=O,3.497
C-C,C[C](C)C=O + [CH2]C(=O)O,3.124
C-C,[CH2]C(C)(C)C=O + O=[C]O,4.007
C-O,CC(C)(C=O)C[C]=O + [OH],4.748
C-H,[CH2]C(C)(C=O)CC(=O)O + [H],4.401
C-H,CC(C)([C]=O)CC(=O)O + [H],3.882
C-H,CC(C)([CH]C(=O)O)C=O + [H],4.127
O-H,CC(C)(C=O)CC([O])=O + [H],4.755

CC(C)(C=O)CC=O

bond,radicals formed,bond dissociation enthalpy (eV)
C-C,[CH3] + C[C](C=O)CC=O,3.330
C-C,C[C](C)CC=O + [CH]=O,3.482
C-C,C[C](C)C=O + [CH2]C=O,2.975
C-C,[CH2]C(C)(C)C=O + [CH]=O,3.597
C-H,[CH2]C(C)(C=O)CC=O + [H],4.415
C-H,CC(C)([C]=O)CC=O + [H],3.882
C-H,CC(C)([CH]C=O)C=O + [H],3.972
C-H,CC(C)(C=O)C[C]=O + [H],3.869